**Calculated bond dissociation enthalpies (gas phase, 298.15 K, from a machine-learned potential, ±0.5 kcal/mol)**

COC(C)=NO

bond: radicals formed, bond dissociation enthalpy (kcal/mol)
C-C: CO[C]=NO + [CH3] (methyl radical), 103.5
C-H: [CH2]OC(C)=NO + [H] (hydrogen atom), 99.5
C-O: C[O] (methoxy radical) + C[C]=NO, 99.2
C-H: [CH2]C(=NO)OC + [H] (hydrogen atom), 93.4
O-H: COC(C)=N[O] + [H] (hydrogen atom), 89.1
N-O: COC(C)=[N] + [OH] (hydroxyl radical), 62.6
C-O: [CH3] (methyl radical) + CC([O])=NO, 57.3

C#CCC=Cc1cccc(OC(C)=O)c1

C-H: [C]#CCC=Cc1cccc(OC(C)=O)c1 + [H] (hydrogen atom), 133.4
C-C: [CH]=CCC#C + CC(=O)Oc1c[c]ccc1, 117.9
C-H: C#CCC=Cc1cc[c]c(OC(C)=O)c1 + [H] (hydrogen atom), 114.2
C-H: C#CCC=Cc1[c]ccc(OC(C)=O)c1 + [H] (hydrogen atom), 113.7
C-H: C#CCC=Cc1c[c]cc(OC(C)=O)c1 + [H] (hydrogen atom), 113.0
C-H: C#CCC=Cc1[c]c(OC(C)=O)ccc1 + [H] (hydrogen atom), 112.4
C-H: C#CC[C]=Cc1cccc(OC(C)=O)c1 + [H] (hydrogen atom), 109.5
C-C: [C]#C + [CH2]C=Cc1cccc(OC(C)=O)c1, 105.8
C-H: C#CCC=[C]c1cccc(OC(C)=O)c1 + [H] (hydrogen atom), 105.1
C-O: C#CCC=Cc1c[c]ccc1 + CC([O])=O, 100.0
C-H: C#CCC=Cc1cccc(OC([CH2])=O)c1 + [H] (hydrogen atom), 98.4
C-C: C#CCC=Cc1cccc(O[C]=O)c1 + [CH3] (methyl radical), 94.7
C-C: C#C[CH2] + [CH]=Cc1cccc(OC(C)=O)c1, 89.9
C-O: C#CCC=Cc1cccc([O])c1 + C[C]=O (acetyl radical), 76.2
C-H: C#C[CH]C=Cc1cccc(OC(C)=O)c1 + [H] (hydrogen atom), 75.4